**Enthalpies of isomers, computed (isolated molecules, 298.15 K)**

C13H18N4 (±1.1 kJ/mol)

isomer	ΔH relative to the lowest isomer listed (kJ/mol)
C[C@H]([C@H]1CCCc2[nH]ccc2C1)n1cncn1	0.4
C[C@H]([C@@H]1CCCc2[nH]ccc2C1)n1cncn1	0.0

C5H8N2O5 (±0.9 kJ/mol)

isomer	ΔH relative to the lowest isomer listed (kJ/mol)
CO/C(C[N+](=O)[O-])=N\CC(=O)O	15.5
CO/C(C[N+](=O)[O-])=N/CC(=O)O	0.0

C9H10BFO3 (±3 kJ/mol)

isomer	ΔH relative to the lowest isomer listed (kJ/mol)
OB(O)[C@H](O)/C=C/c1ccc(F)cc1	78.7
OB(O)/C=C\OCc1ccc(F)cc1	97.6
O=C(CB(O)O)Cc1ccc(F)cc1	0.0
OB(O)/C=C(\O)Cc1ccc(F)cc1	28.4